Geometry, calculated (gas phase, Å, at the energy minimum)

CCOc1ccc2c(C)ccc(/N=N/[C@H]3CCCCN3)c2c1, C18H23N3O:

Rotational constants (GHz): 0.342, 0.155, 0.111

45
CCOc1ccc2c(C)ccc(/N=N/[C@H]3CCCCN3)c2c1 C18H23N3O
H 3.664 -1.490 -4.607
C 0.566 -3.027 2.719
H 1.842 -0.691 -3.094
C 2.891 -0.640 -2.793
H -2.466 3.493 -2.274
H 1.227 -0.306 -0.943
H 4.843 -0.557 -3.679
H -1.610 4.896 -0.270
H -0.872 2.506 -0.443
H 3.024 0.249 -2.170
H -0.940 -2.444 4.106
C -2.489 4.543 0.293
N -0.491 0.465 0.559
C -3.638 4.322 -0.675
C 3.803 -0.602 -3.994
C -1.786 2.248 0.116
H -1.503 3.455 1.714
C -2.906 1.931 -0.865
O 3.226 -1.799 -2.041
N -1.521 1.060 0.929
C -0.812 -1.045 2.481
H -2.743 5.310 1.024
H 1.995 -4.215 3.807
C 2.269 -3.508 0.976
H -4.142 2.974 -2.295
C 2.526 -2.015 -0.899
H -1.596 -0.402 2.853
H 2.567 -4.402 1.505
H 3.583 0.277 -4.598
H 0.334 -4.350 4.383
C 2.900 -3.182 -0.190
C 1.230 -2.697 1.506
C -0.180 -0.711 1.305
C 1.530 -1.200 -0.424
N -2.217 3.302 1.013
C -0.435 -2.200 3.181
H -2.572 1.143 -1.541
H -3.755 1.554 -0.292
H -3.842 5.241 -1.225
H 0.825 -5.158 2.895
C 0.951 -4.255 3.493
H -4.532 4.067 -0.104
H 3.690 -3.797 -0.597
C -3.300 3.187 -1.636
C 0.864 -1.527 0.788

CCOc1ccc2c(CNc3cccnn3)snc2c1, C14H14N4OS:

Rotational constants (GHz): 0.937, 0.131, 0.125

34
CCOc1ccc2c(CNc3cccnn3)snc2c1 C14H14N4OS
C -0.077 -2.534 1.093
H 2.708 -2.087 3.902
C 1.267 -0.141 0.598
H 2.204 -2.774 6.248
C 1.454 -0.785 1.856
H -0.566 -3.464 1.346
H 1.332 -1.176 4.544
H 0.560 -3.213 5.769
C 0.786 -1.956 2.082
N -1.638 0.698 -2.844
S 1.389 1.422 -1.247
H 0.152 0.063 -3.657
C -1.121 4.599 -3.713
C -2.384 4.235 -3.222
C 1.680 -2.173 4.263
H -0.921 -2.389 -0.847
N -0.317 2.454 -3.541
H -2.352 0.471 -2.171
C 0.403 -0.709 -0.392
C 1.588 -3.131 5.424
C -0.269 -1.936 -0.113
C -0.441 -0.130 -2.768
H -0.764 -1.169 -2.795
H -3.163 4.974 -3.104
C -2.589 2.922 -2.905
H 2.112 -0.330 2.579
N -0.131 3.738 -3.865
C -1.501 2.046 -3.093
N 1.861 1.007 0.260
C 0.372 0.094 -1.527
H -3.535 2.557 -2.529
H -0.894 5.618 -3.989
O 0.855 -2.684 3.224
H 1.937 -4.119 5.132

CCOc1ccc2c(S)c(C(=O)OC)ccc2c1, C14H14O3S:

Rotational constants (GHz): 0.993, 0.172, 0.147

32
CCOc1ccc2c(S)c(C(=O)OC)ccc2c1 C14H14O3S
H 1.016 -1.198 1.835
C -0.654 1.944 0.225
O 0.169 2.949 3.647
C -0.476 0.748 -0.546
C -0.709 -0.490 -2.623
H 1.136 -5.809 -3.028
H 0.778 -2.419 -0.242
H 1.236 -4.538 -4.254
C -0.890 0.656 -1.902
H -1.022 -0.558 -3.655
C -0.221 1.973 1.551
C 0.083 4.070 4.533
O 0.025 -2.693 -2.849
H -0.342 -5.131 -3.725
H 1.653 -3.606 -1.976
O -0.848 4.233 2.141
C 0.130 -0.390 0.037
C 0.311 -1.573 -0.722
H 0.709 0.853 3.136
C -0.100 -1.622 -2.031
H -0.956 4.346 4.696
H -1.356 1.504 -2.380
H -1.382 4.120 0.415
H 0.543 3.741 5.457
C -0.349 3.162 2.427
S -1.421 3.276 -0.627
C 0.383 0.812 2.109
H 0.071 -4.202 -1.445
C 0.554 -0.329 1.386
H 0.616 4.921 4.118
C 0.669 -4.897 -3.398
C 0.642 -3.855 -2.309

CCOc1ccc2c(c1)C[C@](C(N)=O)(C(=O)O)[C@H](OC)C2, C15H19NO5:

Rotational constants (GHz): 0.645, 0.167, 0.156

40
CCOc1ccc2c(c1)C[C@](C(N)=O)(C(=O)O)[C@H](OC)C2 C15H19NO5
C -2.674 0.074 1.326
H -6.646 -0.495 0.621
H 5.150 -1.034 1.830
C -1.679 0.999 -0.659
C 3.187 0.669 -1.535
H -5.862 -0.495 -0.964
C -5.698 -0.356 0.103
H 3.871 -0.185 2.721
C -2.804 0.778 0.129
C 2.217 -0.148 0.614
H -3.522 -0.119 1.963
H 1.040 -1.852 1.103
H 2.392 0.867 0.974
H 2.724 -0.134 -3.377
H -1.798 1.552 -1.581
C -0.291 -0.189 0.916
H 4.667 0.607 1.329
H -5.016 1.218 1.434
O -3.966 1.301 -0.347
C 1.980 -0.045 -0.894
H 3.014 -2.130 -0.324
C 4.319 -0.341 1.738
O 3.892 1.422 -0.889
H -1.326 -0.950 2.626
H -5.869 1.785 0.005
C -5.167 1.038 0.368
C -1.422 -0.397 1.699
H 4.085 0.949 -3.329
H 1.071 1.887 -0.939
H 0.484 0.795 -2.190
C 1.788 -1.407 -1.578
O 1.112 -1.534 -2.568
O 2.469 -2.435 -1.076
C 0.763 0.857 -1.140
H 1.175 -0.688 2.402
O 3.382 -0.936 0.853
N 3.357 0.446 -2.855
H -5.004 -1.121 0.444
C -0.428 0.528 -0.276
C 1.033 -0.782 1.324

CCOc1ccc2c(c1)C[C@](C(N)=O)(C(=O)O)[C@@H](OC)C2, C15H19NO5:

Rotational constants (GHz): 0.578, 0.175, 0.156

40
CCOc1ccc2c(c1)C[C@](C(N)=O)(C(=O)O)[C@@H](OC)C2 C15H19NO5
C 3.380 -3.045 -1.154
C -0.987 0.960 1.551
C -1.639 0.750 2.934
H 4.005 -4.579 -2.517
C -0.453 0.208 -1.206
O -2.790 0.435 3.063
O -2.800 2.352 0.786
C -0.256 -0.362 1.245
C -2.086 1.153 0.507
H -2.390 1.031 -1.606
H 1.345 -1.001 -3.842
C -4.208 2.199 0.723
C -1.555 1.196 -0.922
H -1.174 3.443 0.753
H -4.642 3.168 0.950
H 0.601 -0.455 1.910
H 3.817 -2.322 -0.459
C 0.192 -0.482 -0.189
C 1.013 -0.848 -2.825
C 1.251 -1.351 -0.482
N -0.233 3.257 1.064
H -0.941 -1.182 1.479
C 1.662 -1.536 -1.794
O 2.676 -2.354 -2.177
C 4.451 -3.870 -1.823
H 2.687 -3.681 -0.596
H -2.760 0.302 0.628
H -4.538 1.466 1.459
H 0.396 4.019 1.248
O 1.057 1.916 2.337
O -0.819 0.854 3.982
C -0.024 0.009 -2.525
H -1.188 2.204 -1.123
H 5.016 -4.422 -1.074
H -4.524 1.891 -0.277
C 0.041 2.091 1.669
H 1.738 -1.867 0.332
H 0.063 1.136 3.671
H 5.136 -3.229 -2.374
H -0.519 0.544 -3.326

CCOc1ccc2c(c1)CNCC[C@](C(C)=O)(C(F)(F)F)C2, C16H20F3NO2:

Rotational constants (GHz): 0.563, 0.162, 0.142

42
CCOc1ccc2c(c1)CNCC[C@](C(C)=O)(C(F)(F)F)C2 C16H20F3NO2
C -0.639 -0.519 -0.880
H 5.294 -1.695 -0.519
N 0.893 -2.473 -0.590
F 1.893 1.506 2.018
C -0.175 1.751 -0.258
C 1.778 0.206 -0.520
H 0.005 -1.904 -2.368
C -4.300 2.518 -0.233
H 1.376 -3.342 1.213
C -2.451 1.065 -0.552
H -1.847 3.066 -0.007
H -6.122 2.173 -1.311
C 0.298 0.481 -0.562
H 0.336 -0.561 1.685
H 2.044 -0.429 -1.358
C 2.280 -0.488 0.788
H -6.185 1.707 0.392
F 3.850 1.267 1.150
C 2.829 0.596 1.715
H -6.235 3.416 -0.058
H -2.728 -0.976 -1.090
H 1.550 -1.497 2.543
F 3.289 0.108 2.868
C 3.458 -1.448 0.507
H 3.869 -1.648 -1.567
O 3.666 -2.375 1.256
H 1.071 -3.402 -0.946
C 0.740 -2.535 0.860
H -0.291 -2.768 1.156
H 2.309 1.149 -0.650
H -3.969 2.788 0.773
C -5.804 2.448 -0.307
C 1.178 -1.238 1.554
C -0.250 -1.918 -1.304
C 4.340 -1.204 -0.690
C -1.533 2.064 -0.251
H 4.486 -0.144 -0.884
H 0.537 2.527 -0.010
H -1.143 -2.548 -1.197
C -1.993 -0.216 -0.861
H -3.907 3.261 -0.933
O -3.799 1.232 -0.570